# Conformers of CC(C)(C[Si](C)(C)C)c1cncnc1 (computed, gas phase, atoms numbered as in the SMILES, hydrogens last, ±0.004 eV)

| conformer | shape | energy above the lowest (eV) |
| --- | --- | --- |
| 1 | C1-C2-C4-Si5 -173°; C2-C4-Si5-C6 67°; C1-C2-C9-C10 58° | 0.000 |
| 2 | C1-C2-C4-Si5 -57°; C2-C4-Si5-C6 -44°; C1-C2-C9-C10 175° | 0.008 |
| 3 | C1-C2-C4-Si5 47°; C2-C4-Si5-C6 48°; C1-C2-C9-C10 3° | 0.066 |